Calculated proton affinities (gas phase, 298.15 K, from a machine-learned potential, ±1.9 kJ/mol)

**Brc1noc(Br)n1**

ion formed: atom; proton affinity (kJ/mol)
Brc1noc(Br)[nH+]1: N; 805
Brc1nc(Br)o[nH+]1: N; 788

**CN(C)C1C=CCC=C1**

C[NH+](C)C1C=CCC=C1: N; 978

**CC(S)Cl**

CC([SH2+])Cl: S; 761

**CCNC(=O)CC(C)C**

CCNC(=[OH+])CC(C)C: O; 913

**C#CCNCN(C)C**

C#CCNC[NH+](C)C: N; 979
C#CC[NH2+]CN(C)C: N; 932

**O=C(OCO)C(O)Br**

OCOC(=[OH+])C(O)Br: O; 801
O=C([OH+]CO)C(O)Br: O; 728

**C#CCCC(=O)OO**

C#CCCC(=[OH+])OO: O; 809

**O=CCCO**

OCCC=[OH+]: O; 825